Electron affinities of radicals, computed (isolated molecules, 298.15 K, ±0.019 eV)

radical           anion              electron affinity (eV)
CBc1ccc([NH])cc1  CBc1ccc([NH-])cc1  2.367
CCOC[NH]          CCOC[NH-]          1.265